Distorted molecules, calculated positions (Å) and forces (eV/Å, ±0.009). Atoms in the order of the SMILES, hydrogens last

N#C[C@H](O)/C=C\C(=O)[N+](=O)[O-]:

Energy above the relaxed shape: 0.617 eV

15
positions, forces
N 0.314 -1.297 2.828 1.505 2.641 -3.248
C 0.723 -0.577 1.957 -2.266 -3.790 5.044
C 1.245 0.286 0.970 0.175 1.561 -2.231
O 2.149 1.251 1.453 1.370 -0.643 0.977
C 0.119 1.139 0.345 0.433 -0.902 -0.022
C -0.781 0.704 -0.550 1.009 -1.022 0.402
C -0.755 -0.665 -1.047 2.456 -3.695 1.193
O -0.008 -1.618 -0.701 -2.726 3.497 -1.301
N -1.819 -0.994 -2.163 1.630 2.366 2.403
O -1.714 -1.996 -2.729 0.541 -3.998 -1.887
O -2.617 -0.131 -2.356 -1.885 1.931 -0.283
H 1.707 -0.370 0.215 -0.142 0.342 -0.025
H 2.911 0.796 1.899 -1.159 0.637 -0.664
H 0.107 2.162 0.684 0.006 0.090 0.079
H -1.522 1.315 -0.952 -0.947 0.984 -0.434

CC[C@H]1CC[C@H](C2CC2)C1:

Energy above the relaxed shape: 0.270 eV

28
positions, forces
C -2.250 1.915 2.345 -1.736 0.865 0.596
C -1.453 0.688 2.042 -0.300 0.644 0.149
C -1.289 0.458 0.586 1.285 -0.470 -0.909
C -0.511 1.590 -0.128 -0.079 -1.026 -0.108
C 0.238 0.878 -1.262 -1.155 0.170 0.536
C 0.711 -0.386 -0.621 0.684 -0.752 1.286
C 1.202 -1.458 -1.546 -0.247 0.085 -0.485
C 2.635 -1.445 -2.012 0.220 0.562 -0.595
C 2.155 -2.496 -1.064 0.462 0.056 0.320
C -0.479 -0.829 0.254 -0.364 -0.136 -0.275
H -2.368 2.062 3.431 0.087 -0.161 -0.245
H -1.769 2.833 1.996 -0.242 -0.149 -0.278
H -3.319 1.834 1.956 1.415 0.247 0.182
H -1.935 -0.127 2.514 -0.510 -1.123 0.377
H -0.503 0.782 2.524 0.892 -0.008 0.188
H -2.237 0.360 0.104 -0.899 0.044 -0.177
H 0.203 1.990 0.572 0.352 0.411 0.278
H -1.166 2.362 -0.477 -0.223 0.560 -0.127
H 1.035 1.468 -1.634 0.681 0.537 -0.697
H -0.489 0.632 -2.039 0.164 0.089 -0.274
H 1.551 -0.137 0.082 -0.465 -0.100 -0.550
H 0.473 -1.817 -2.287 0.282 0.271 0.374
H 3.289 -0.662 -1.628 -0.270 -0.219 0.010
H 2.840 -1.694 -3.051 -0.070 -0.113 0.316
H 2.539 -2.425 -0.055 -0.187 -0.053 0.019
H 2.062 -3.484 -1.452 -0.088 -0.515 -0.068
H -1.096 -1.547 -0.310 0.092 0.258 0.059
H -0.183 -1.362 1.154 0.219 0.028 0.096